# Calculated reaction enthalpies from bond strengths (gas phase, 298.15 K, bond dissociation enthalpies in kJ/mol, ±1.9 kJ/mol)

O=C(Cl)CC(F)F + hydrogen fluoride, F → fluorine, FF + O=C(Cl)CCF: ΔH 493.6 kJ/mol
  broken: F-C in O=C(Cl)CC(F)F 502.1, F-H in hydrogen fluoride, F 570.3
  formed: F-F in fluorine, FF 160.4, C-H in O=C(Cl)CCF 418.4